Reaction enthalpies from bond strengths, computed (isolated molecules, 298.15 K, bond dissociation enthalpies in kJ/mol, machine-learned potential, ±2 kJ/mol)

N#CCNC(=O)c1cccc(Br)c1 + [H][H] (hydrogen) -> NC(=O)c1cccc(Br)c1 + CC#N (acetonitrile); broken N-C in N#CCNC(=O)c1cccc(Br)c1 349.9, H-H in [H][H] (hydrogen) 435.4; formed N-H in NC(=O)c1cccc(Br)c1 463.4, C-H in CC#N (acetonitrile) 403.1; ΔH 785.3 - 866.5 = -81.2 kJ/mol

N#CCNC(=O)c1cccc(C2CC2)c1 + F (hydrogen fluoride) -> Fc1cccc(C2CC2)c1 + N#CCNC=O; broken C-C in N#CCNC(=O)c1cccc(C2CC2)c1 429.8, F-H in F (hydrogen fluoride) 570.3; formed C-F in Fc1cccc(C2CC2)c1 529.9, C-H in N#CCNC=O 398.4; ΔH 1000.1 - 928.3 = 71.8 kJ/mol